Effects of one substituent (calculated, isolated molecules, 298.15 K, machine-learned potential, ±0.02 eV)

Bond dissociation enthalpy:

substituent: molecule, product, bond dissociation enthalpy (eV)
aminomethyl: Cc1ccc(CC(CN)CO)cc1, Cc1ccc(CC([CH]O)CN)cc1 + [H], 4.027
dimethylphosphino: Cc1ccc(CC(CO)P(C)C)cc1, Cc1ccc(CC([CH]O)P(C)C)cc1 + [H], 4.081
isopropyl: Cc1ccc(CC(CO)C(C)C)cc1, Cc1ccc(CC([CH]O)C(C)C)cc1 + [H], 4.097
H: Cc1ccc(CCCO)cc1, Cc1ccc(CC[CH]O)cc1 + [H], 4.102
2-thienyl: Cc1ccc(CC(CO)c2cccs2)cc1, Cc1ccc(CC([CH]O)c2cccs2)cc1 + [H], 4.117
cyclobutyl: Cc1ccc(CC(CO)C2CCC2)cc1, Cc1ccc(CC([CH]O)C2CCC2)cc1 + [H], 4.154
allyl: C=CCC(CO)Cc1ccc(C)cc1, C=CCC([CH]O)Cc1ccc(C)cc1 + [H], 4.176
ethynyl: C#CC(CO)Cc1ccc(C)cc1, C#CC([CH]O)Cc1ccc(C)cc1 + [H], 4.180
2-hydroxyethyl: Cc1ccc(CC(CO)CCO)cc1, Cc1ccc(CC([CH]O)CCO)cc1 + [H], 4.232

substituent: molecule, product, bond dissociation enthalpy (eV)
4-pyridyl: O=C(O)CCc1ccncc1, O=C(O)C[CH]c1ccncc1 + [H], 3.864
hydroxy: O=C(O)CCO, O=C(O)C[CH]O + [H], 4.124
methylsulfinyl: CS(=O)CCC(=O)O, CS(=O)[CH]CC(=O)O + [H], 4.173
phenoxy: O=C(O)CCOc1ccccc1, O=C(O)C[CH]Oc1ccccc1 + [H], 4.196
chloro: O=C(O)CCCl, O=C(O)C[CH]Cl + [H], 4.252
silyl: O=C(O)CC[SiH3], O=C(O)C[CH][SiH3] + [H], 4.252
nitro: O=C(O)CC[N+](=O)[O-], O=C(O)C[CH][N+](=O)[O-] + [H], 4.293
ethyl: CCCCC(=O)O, CC[CH]CC(=O)O + [H], 4.310
chloromethyl: O=C(O)CCCCl, O=C(O)C[CH]CCl + [H], 4.313
trifluoromethoxy: O=C(O)CCOC(F)(F)F, O=C(O)C[CH]OC(F)(F)F + [H], 4.319
tert-butyl: CC(C)(C)CCC(=O)O, CC(C)(C)[CH]CC(=O)O + [H], 4.322
propargyl: C#CCCCC(=O)O, C#CC[CH]CC(=O)O + [H], 4.377

Proton affinity:

substituent: molecule, product, proton affinity (eV)
fluoro: O=C(CF)NCBr, [OH+]=C(CF)NCBr, 8.596
chloro: O=C(CCl)NCBr, [OH+]=C(CCl)NCBr, 8.634
bromo: O=C(CBr)NCBr, [OH+]=C(CBr)NCBr, 8.680
mercapto: O=C(CS)NCBr, [OH+]=C(CS)NCBr, 8.833
hydroxy: O=C(CO)NCBr, OCC(=[OH+])NCBr, 8.905
tert-butyl: CC(C)(C)CC(=O)NCBr, CC(C)(C)CC(=[OH+])NCBr, 9.108
vinyl: C=CCC(=O)NCBr, C=CCC(=[OH+])NCBr, 9.135
phenyl: O=C(Cc1ccccc1)NCBr, [OH+]=C(Cc1ccccc1)NCBr, 9.143
acetyl: CC(=O)CC(=O)NCBr, CC(=O)CC(=[OH+])NCBr, 9.164
benzyl: O=C(CCc1ccccc1)NCBr, [OH+]=C(CCc1ccccc1)NCBr, 9.249
hydroxymethyl: O=C(CCO)NCBr, OCCC(=[OH+])NCBr, 9.260
carbamoyl: NC(=O)CC(=O)NCBr, NC(=O)CC(=[OH+])NCBr, 9.302